## Computed geometry (gas phase, Å, at the energy minimum)

### O[C@@H](c1nncc2sncc12)[C@@H]1CNC[C@H]2CC[C@@H]2O1, C13H16N4O2S

Rotational constants (GHz): 0.453, 0.263, 0.203

36
C13H16N4O2S
O -2.072 -1.320 2.484
C -1.811 -0.824 1.197
C -1.935 0.684 1.163
N -1.898 1.266 2.346
N -1.971 2.607 2.485
C -2.097 3.367 1.417
C -2.173 2.819 0.125
S -2.386 3.532 -1.416
N -2.379 2.082 -2.230
C -2.218 1.081 -1.404
C -2.088 1.437 -0.021
C -0.423 -1.299 0.739
C 0.710 -0.659 1.545
N 1.984 -1.346 1.346
C 2.866 -0.757 0.335
C 2.048 -0.438 -0.900
C 2.536 -0.689 -2.345
C 1.074 -1.063 -2.703
C 0.876 -1.370 -1.219
O -0.371 -1.045 -0.656
H -2.070 -0.550 3.072
H -2.535 -1.248 0.495
H -2.149 4.431 1.601
H -2.178 0.075 -1.790
H -0.380 -2.379 0.920
H 0.767 0.414 1.324
H 0.426 -0.756 2.593
H 2.474 -1.425 2.224
H 3.637 -1.492 0.097
H 3.372 0.149 0.691
H 1.640 0.574 -0.850
H 2.991 0.140 -2.879
H 3.193 -1.557 -2.395
H 0.507 -0.174 -2.980
H 0.895 -1.857 -3.423
H 1.139 -2.408 -0.987

### O[C@@H](c1nncc2sncc12)[C@@H]1CNC[C@H]2CC[C@H]2O1, C13H16N4O2S

Rotational constants (GHz): 0.566, 0.235, 0.202

36
C13H16N4O2S
O 0.217 1.861 0.190
C 1.277 1.144 -0.402
C 2.107 0.467 0.663
N 3.227 -0.062 0.200
N 4.072 -0.732 1.005
C 3.794 -0.871 2.286
C 2.636 -0.319 2.849
S 2.033 -0.321 4.452
N 0.678 0.566 4.080
C 0.648 0.869 2.808
C 1.753 0.383 2.027
C 0.830 0.131 -1.464
C 0.044 0.789 -2.592
N -1.210 1.402 -2.146
C -2.247 0.418 -1.811
C -2.125 -0.028 -0.370
C -3.027 -1.231 -0.001
C -1.797 -2.161 -0.100
C -0.894 -0.922 -0.067
O 0.170 -1.031 -0.988
H -0.429 2.019 -0.524
H 1.954 1.830 -0.927
H 4.515 -1.427 2.868
H -0.168 1.453 2.417
H 1.755 -0.253 -1.898
H 0.665 1.571 -3.033
H -0.134 0.022 -3.356
H -1.550 2.007 -2.880
H -3.222 0.888 -1.949
H -2.198 -0.449 -2.483
H -2.212 0.842 0.278
H -3.419 -1.155 1.010
H -3.850 -1.439 -0.683
H -1.723 -2.640 -1.074
H -1.654 -2.905 0.680
H -0.514 -0.715 0.935

### O[C@@H](c1nncs1)[C@@]12CCCC[C@@H]1SCCC2, C12H18N2OS2

Rotational constants (GHz): 0.653, 0.302, 0.258

35
C12H18N2OS2
O -2.326 1.114 0.501
C -0.963 1.014 0.861
C -0.874 0.608 2.308
N -1.838 -0.054 2.878
N -1.612 -0.316 4.202
C -0.478 0.173 4.600
S 0.414 0.997 3.384
C -0.203 0.057 -0.103
C -0.831 -1.344 -0.006
C -0.368 -2.310 -1.091
C -0.631 -1.728 -2.472
C 0.053 -0.374 -2.622
C -0.398 0.604 -1.538
S 0.353 2.245 -1.773
C 2.037 1.879 -1.228
C 2.065 1.289 0.174
C 1.290 -0.025 0.252
H -2.825 0.569 1.121
H -0.536 2.010 0.750
H -0.121 0.071 5.611
H -0.622 -1.759 0.983
H -1.915 -1.239 -0.082
H -0.892 -3.259 -0.970
H 0.697 -2.529 -0.984
H -1.709 -1.604 -2.611
H -0.285 -2.409 -3.251
H 1.136 -0.510 -2.583
H -0.171 0.068 -3.593
H -1.466 0.794 -1.668
H 2.566 2.830 -1.268
H 2.517 1.203 -1.937
H 1.672 2.026 0.877
H 3.103 1.102 0.462
H 1.395 -0.461 1.247
H 1.766 -0.733 -0.429